Calculated geometry (gas phase, Å, at the energy minimum)

34
C13H17N3O
H 1.057 2.000 -2.409
C -0.973 -0.191 1.896
C 0.347 -0.363 -0.249
O -1.713 0.563 -3.081
N 1.392 0.311 3.034
C -0.571 -0.746 3.910
H -1.010 1.323 -5.386
H 1.267 -0.228 0.327
H -0.245 -1.543 -1.954
H -2.063 -1.942 2.816
C 1.172 -0.539 5.191
C -0.259 1.598 -4.653
C -1.800 -0.910 3.042
C 1.349 -0.165 -2.410
N -0.110 -0.993 5.108
C -0.693 -1.012 0.650
H -2.681 -0.372 3.387
C -0.089 1.007 -0.809
C 0.159 -0.108 2.906
H 1.312 -2.043 -1.280
H -0.352 -2.008 0.950
H -1.382 0.786 1.635
H 2.357 0.051 -2.052
H -0.203 2.686 -4.582
C 0.679 -1.183 -1.495
C 0.467 1.098 -2.242
H -1.624 -1.143 0.090
H 0.724 1.247 -4.965
H 1.430 -0.496 -3.445
N 1.911 0.065 4.267
H 0.274 1.826 -0.191
C -0.622 1.046 -3.298
H 1.672 -0.685 6.137
H -1.178 1.065 -0.847

Structure: CC(=O)[C@@H]1CC[C@H](C[C@H]2Cc3ncnnc32)C1

20
C8H8N2O2
H -0.399 0.787 -3.411
H -2.866 0.850 0.535
C 1.072 -0.302 -2.274
C -3.117 1.266 -0.430
C -0.129 0.365 -2.455
O 1.873 0.718 1.632
H 2.491 -0.473 3.827
C 0.544 -0.659 -0.133
H 0.975 -1.398 3.692
H 1.774 -0.424 -3.088
H -4.060 1.779 -0.544
C 1.581 -0.408 1.917
H 2.444 -2.037 2.971
N -0.627 -0.063 -0.172
H -2.517 1.564 -2.424
O 0.880 -1.227 1.077
N 1.429 -0.830 -1.102
C -0.978 0.465 -1.355
C -2.272 1.147 -1.456
C 1.900 -1.121 3.192

Structure: C=Cc1ccnc(OC(C)=O)n1

25
C11H11NO2
H 3.201 1.807 -4.054
C 0.424 0.312 0.242
H -2.550 -3.029 2.796
H 3.097 0.247 -0.065
C -2.175 -0.441 2.700
H -1.865 -0.925 3.631
H -1.723 0.666 -0.066
H -0.549 1.280 -2.062
H -2.648 0.510 2.939
C 3.303 1.018 -2.060
N 0.223 -0.532 2.300
C 2.640 1.503 -3.182
H -1.841 -2.605 1.223
O -3.153 -1.202 2.026
H 4.381 0.944 -2.057
C 1.252 1.596 -3.179
O 1.114 -0.196 1.283
H 0.732 1.971 -4.048
C -0.903 0.329 0.541
C 2.585 0.625 -0.937
C -2.744 -2.543 1.836
H -3.558 -3.052 1.331
C 0.530 1.207 -2.060
C -0.964 -0.209 1.853
C 1.192 0.718 -0.931

Structure: COCc1cc(-c2ccccc2)on1

28
C7H16O3SSi
H -2.362 0.292 0.499
H 0.902 2.330 1.201
O 0.481 1.584 -3.199
C 0.714 -1.233 2.555
H 2.600 -0.022 -2.218
O 1.072 -0.270 -0.818
H 1.140 -1.790 1.719
Si -0.336 0.179 1.932
H 1.826 1.663 -0.919
O 1.153 -0.340 -4.629
H 1.538 -0.868 3.169
H 0.124 -1.925 3.159
C -0.980 1.186 3.366
H -0.887 -1.643 -3.219
H -1.578 0.571 4.040
H -1.624 -0.158 -3.884
H -2.428 -1.098 1.584
C -1.768 -0.507 0.946
H -1.407 -1.155 0.147
H 1.704 -1.566 -2.235
C -0.969 -0.565 -3.117
H -1.609 2.007 3.018
H -0.160 1.615 3.943
H -1.314 -0.278 -2.128
C 0.697 1.317 0.875
C 1.241 0.996 -0.297
C 1.624 -0.493 -2.081
S 0.606 0.171 -3.407

Structure: C[Si](C)(C)/C=C\OCS(C)(=O)=O